## Calculated conformers (isolated molecules, atoms numbered as in the SMILES, hydrogens last, from a machine-learned potential, ±0.1 kcal/mol)

### O=S(=O)(Nc1ccccc1)[C@H]1CCC[C@@H]2CCCCC[C@@H]21

| conformer | shape | ΔE (kcal/mol) |
| --- | --- | --- |
| 1 | O1-S2-N4-C5 -166°; S2-N4-C5-C6 -50°; O1-S2-C11-C12 -74°; S2 on C11 axial; C16 on C15 equatorial; C20 on C21 axial | 0.00 |
| 2 | O1-S2-N4-C5 -51°; S2-N4-C5-C6 -128°; O1-S2-C11-C12 34°; S2 on C11 equatorial; C16 on C15 axial; C20 on C21 equatorial | 0.89 |
| 3 | O1-S2-N4-C5 177°; S2-N4-C5-C6 -48°; O1-S2-C11-C12 179°; S2 on C11 axial; C16 on C15 equatorial; C20 on C21 axial | 1.95 |
| 4 | O1-S2-N4-C5 170°; S2-N4-C5-C6 149°; O1-S2-C11-C12 156°; S2 on C11 equatorial; C16 on C15 axial; C20 on C21 equatorial | 2.37 |
| 5 | O1-S2-N4-C5 164°; S2-N4-C5-C6 -74°; O1-S2-C11-C12 -80°; S2 on C11 axial; C16 on C15 equatorial; C20 on C21 axial | 2.75 |

### O=C1C[C@H](S)CCN1C1CC1

| conformer | shape | ΔE (kcal/mol) |
| --- | --- | --- |
| 1 | C3-C4-S5-H15 -43°; C7-N8-C9-C10 66° | 0.00 |
| 2 | C3-C4-S5-H15 58°; C7-N8-C9-C10 -125° | 1.08 |
| 3 | C3-C4-S5-H15 63°; C7-N8-C9-C10 134° | 2.18 |
| 4 | C3-C4-S5-H15 -61°; C7-N8-C9-C10 -133° | 2.78 |
| 5 | C3-C4-S5-H15 179°; C7-N8-C9-C10 134° | 2.90 |